# Enthalpies of homolysis (computed, isolated molecules, 298.15 K, ±2 kJ/mol)

## N#Cc1ncc(O)cn1

bond: radicals formed | enthalpy of homolysis (kJ/mol)
- O-H: N#Cc1ncc([O])cn1 + hydrogen atom ([H]) | 380.8
- C-H: N#Cc1n[c]c(O)cn1 + hydrogen atom ([H]) | 446.3
- C-O: N#Cc1nc[c]cn1 + hydroxyl radical ([OH]) | 471.2
- C-C: [C]#N + Oc1cn[c]nc1 | 529.6

## N#Cc1ncc(S)cn1

- S-H: N#Cc1ncc([S])cn1 + hydrogen atom ([H]) | 344.4
- C-S: N#Cc1nc[c]cn1 + sulfanyl radical ([SH]) | 373.3
- C-H: N#Cc1n[c]c(S)cn1 + hydrogen atom ([H]) | 450.1
- C-C: [C]#N + Sc1cn[c]nc1 | 526.1

## N#Cc1ncc([N+](=O)[O-])cn1

- C-N: N#Cc1nc[c]cn1 + O=[N+][O-] | 288.8
- C-H: N#Cc1n[c]c([N+](=O)[O-])cn1 + hydrogen atom ([H]) | 461.9
- C-C: [C]#N + O=[N+]([O-])c1cn[c]nc1 | 517.7